**Computed electron affinities of radicals (gas phase, 298.15 K, ±0.6 kcal/mol)**

radical: anion; electron affinity (kcal/mol)
CC(=O)c1ccc2cccc(C[NH])c2c1: CC(=O)c1ccc2cccc(C[NH-])c2c1; 33.4
[CH2]C(=O)c1ccc2cccc(N(C)C)c2c1: [CH2-]C(=O)c1ccc2cccc(N(C)C)c2c1; 48.2
[CH2]C(=O)c1ccc2cccc(C3CC3)c2c1: [CH2-]C(=O)c1ccc2cccc(C3CC3)c2c1; 50.0
[CH2]C(=O)c1ccc2cccc(C)c2c1: [CH2-]C(=O)c1ccc2cccc(C)c2c1; 50.3
CC(=O)c1ccc2cccc([NH])c2c1: CC(=O)c1ccc2cccc([NH-])c2c1; 50.5
[CH2]C(=O)c1ccc2cccc(N)c2c1: [CH2-]C(=O)c1ccc2cccc(N)c2c1; 50.9
[CH2]C(=O)c1ccc2cccc(CN)c2c1: [CH2-]C(=O)c1ccc2cccc(CN)c2c1; 51.8
[CH2]C(=O)c1ccc2cccc(C(N)=O)c2c1: [CH2-]C(=O)c1ccc2cccc(C(N)=O)c2c1; 54.4
CC(=O)c1ccc2cccc(C([NH])=O)c2c1: CC(=O)c1ccc2cccc(C([NH-])=O)c2c1; 78.1